Relaxed molecules, calculated positions (Å). Atoms in the order of the SMILES, hydrogens last

atom x y z
C1 1.151 -1.240 1.715
C2 0.056 -0.916 0.741
O3 -1.074 -0.660 1.097
C4 0.427 -0.922 -0.731
C5 -0.552 -0.144 -1.583
O6 -0.361 1.254 -1.426
Si7 -0.895 2.222 -0.245
F8 0.072 2.138 1.015
H9 1.803 -0.368 1.790
H10 0.732 -1.457 2.692
H11 1.756 -2.074 1.361
H12 1.438 -0.534 -0.864
H13 0.446 -1.969 -1.047
H14 -0.393 -0.365 -2.636
H15 -1.574 -0.417 -1.314
H16 -2.247 1.865 0.194
H17 -0.787 3.588 -0.761

Bonds of each atom but hydrogen, with their lengths:
C1: C2 1.501, H9 1.091, H10 1.085, H11 1.089
C2: C1 1.501, O3 1.212, C4 1.518
O3: C2 1.212
C4: C2 1.518, C5 1.513, H12 1.091, H13 1.094
C5: C4 1.513, O6 1.420, H14 1.088, H15 1.092
O6: C5 1.420, Si7 1.618
Si7: O6 1.618, F8 1.591, H16 1.466, H17 1.464
F8: Si7 1.591

Double bond: C2=O3

SMILES: CC(=O)CCO[SiH2]F

---

atom x y z
N1 1.237 -3.909 -2.427
C2 1.223 -2.665 -1.872
O3 2.123 -1.865 -2.050
C4 0.022 -2.370 -1.051
C5 -0.107 -1.176 -0.451
C6 -1.244 -0.819 0.365
C7 -1.424 0.368 0.985
C8 -0.517 1.498 0.949
C9 -0.760 2.658 1.592
Si10 0.399 4.102 1.537
H11 0.531 -4.587 -2.221
H12 2.045 -4.182 -2.955
H13 -0.743 -3.130 -0.946
H14 0.696 -0.465 -0.602
H15 -2.010 -1.576 0.481
H16 -2.327 0.508 1.569
H17 0.397 1.394 0.375
H18 -1.687 2.728 2.157
H19 -0.272 5.287 0.963
H20 0.854 4.458 2.897
H21 1.564 3.742 0.706

Bonds of each atom but hydrogen, with their lengths:
N1: C2 1.362, H11 1.000, H12 1.003
C2: N1 1.362, O3 1.217, C4 1.484
O3: C2 1.217
C4: C2 1.484, C5 1.342, H13 1.083
C5: C4 1.342, C6 1.444, H14 1.083
C6: C5 1.444, C7 1.351, H15 1.083
C7: C6 1.351, C8 1.449, H16 1.084
C8: C7 1.449, C9 1.348, H17 1.084
C9: C8 1.348, Si10 1.852, H18 1.088
Si10: C9 1.852, H19 1.478, H20 1.478, H21 1.476

Double bonds: C2=O3, C4=C5, C6=C7, C8=C9

SMILES: NC(=O)/C=C/C=C\C=C\[SiH3]

---

atom x y z
C1 2.314 0.039 2.061
O2 1.104 -0.085 1.345
C3 1.018 0.868 0.312
C4 -0.337 0.698 -0.343
Br5 -0.501 2.101 -1.695
C6 -0.514 -0.668 -0.971
C7 -1.904 -0.906 -1.562
C8 -2.951 -0.776 -0.548
N9 -3.755 -0.657 0.274
H10 2.406 1.034 2.504
H11 3.175 -0.139 1.409
H12 2.299 -0.707 2.849
H13 1.114 1.882 0.712
H14 1.815 0.716 -0.427
H15 -1.126 0.905 0.376
H16 0.229 -0.804 -1.757
H17 -0.316 -1.404 -0.191
H18 -1.962 -1.906 -1.990
H19 -2.109 -0.191 -2.358

Bonds of each atom but hydrogen, with their lengths:
C1: O2 1.411, H10 1.093, H11 1.095, H12 1.085
O2: C1 1.411, C3 1.408
C3: O2 1.408, C4 1.515, H13 1.094, H14 1.097
C4: C3 1.515, Br5 1.955, C6 1.514, H15 1.087
Br5: C4 1.955
C6: C4 1.514, C7 1.529, H16 1.090, H17 1.091
C7: C6 1.529, C8 1.463, H18 1.089, H19 1.089
C8: C7 1.463, N9 1.156
N9: C8 1.156

Triple bond: C8#N9

SMILES: COC[C@@H](Br)CCC#N

---

atom x y z
C1 -3.653 1.203 0.938
C2 -2.404 0.714 0.370
C3 -1.383 0.293 -0.120
C4 -0.133 -0.194 -0.668
O5 -0.093 -0.977 -1.592
C6 1.121 0.356 -0.022
C7 2.371 -0.297 -0.579
C8 2.482 -1.731 -0.145
O9 1.817 -2.296 0.650
Br10 3.972 -2.649 -1.032
H11 -3.997 2.077 0.387
H12 -4.423 0.436 0.878
H13 -3.519 1.484 1.979
H14 1.041 0.217 1.056
H15 1.139 1.433 -0.199
H16 3.274 0.208 -0.234
H17 2.386 -0.277 -1.666

Bonds of each atom but hydrogen, with their lengths:
C1: C2 1.457, H11 1.089, H12 1.088, H13 1.087
C2: C1 1.457, C3 1.208
C3: C2 1.208, C4 1.449
C4: C3 1.449, O5 1.212, C6 1.514
O5: C4 1.212
C6: C4 1.514, C7 1.516, H14 1.090, H15 1.092
C7: C6 1.516, C8 1.502, H16 1.091, H17 1.087
C8: C7 1.502, O9 1.180, Br10 1.962
O9: C8 1.180
Br10: C8 1.962

Double bonds: C4=O5, C8=O9
Triple bond: C2#C3

SMILES: CC#CC(=O)CCC(=O)Br

---

atom x y z
C1 2.354 3.258 -0.629
C2 1.227 2.747 -1.117
C3 1.126 1.425 -1.806
O4 2.395 0.809 -1.858
C5 0.113 0.505 -1.126
O6 0.109 -0.673 -1.923
C7 0.464 0.196 0.328
C8 -0.499 -0.794 0.918
C9 -1.739 -0.374 1.407
C10 -2.660 -1.291 1.898
C11 -2.358 -2.650 1.903
C12 -1.129 -3.082 1.421
C13 -0.207 -2.158 0.934
H14 3.286 2.718 -0.709
H15 2.360 4.225 -0.149
H16 0.298 3.301 -1.042
H17 0.753 1.591 -2.826
H18 2.243 -0.070 -2.218
H19 -0.873 0.984 -1.168
H20 -0.396 -1.348 -1.459
H21 1.483 -0.188 0.362
H22 0.442 1.128 0.893
H23 -1.978 0.682 1.409
H24 -3.612 -0.947 2.278
H25 -3.074 -3.363 2.283
H26 -0.883 -4.135 1.427
H27 0.755 -2.496 0.569

Bonds of each atom but hydrogen, with their lengths:
C1: C2 1.330, H14 1.080, H15 1.080
C2: C1 1.330, C3 1.494, H16 1.084
C3: C2 1.494, O4 1.412, C5 1.528, H17 1.099
O4: C3 1.412, H18 0.962
C5: C3 1.528, O6 1.422, C7 1.527, H19 1.097
O6: C5 1.422, H20 0.962
C7: C5 1.527, C8 1.502, H21 1.089, H22 1.090
C8: C7 1.502, C9 1.398, C13 1.395
C9: C8 1.398, C10 1.389, H23 1.083
C10: C9 1.389, C11 1.392, H24 1.081
C11: C10 1.392, C12 1.389, H25 1.080
C12: C11 1.389, C13 1.393, H26 1.081
C13: C8 1.395, C12 1.393, H27 1.083

Double bond: C1=C2
Aromatic bonds: C8:C9, C8:C13, C9:C10, C10:C11, C11:C12, C12:C13

SMILES: C=C[C@@H](O)[C@@H](O)Cc1ccccc1

---

atom x y z
C1 2.146 -0.759 2.353
C2 1.717 -1.125 1.287
C3 1.152 -1.546 0.004
C4 -0.182 -0.890 -0.260
C5 -0.670 -0.729 -1.672
C6 -0.230 0.473 -0.884
C7 -1.246 1.458 -0.387
N8 -0.699 2.185 0.755
H9 2.541 -0.444 3.285
H10 1.050 -2.632 -0.004
H11 1.848 -1.288 -0.796
H12 -0.940 -1.092 0.487
H13 -1.727 -0.853 -1.858
H14 -0.025 -1.074 -2.467
H15 0.727 0.905 -1.148
H16 -1.482 2.181 -1.169
H17 -2.174 0.913 -0.163
H18 -1.396 2.789 1.168
H19 -0.406 1.529 1.469

Bonds of each atom but hydrogen, with their lengths:
C1: C2 1.206, H9 1.060
C2: C1 1.206, C3 1.464
C3: C2 1.464, C4 1.510, H10 1.091, H11 1.091
C4: C3 1.510, C5 1.503, C6 1.500, H12 1.083
C5: C4 1.503, C6 1.503, H13 1.080, H14 1.080
C6: C4 1.500, C5 1.503, C7 1.500, H15 1.083
C7: C6 1.500, N8 1.460, H16 1.091, H17 1.099
N8: C7 1.460, H18 1.011, H19 1.013

Triple bond: C1#C2

SMILES: C#CC[C@@H]1C[C@H]1CN